Computed enthalpies of homolysis (gas phase, 298.15 K, some bonds left out, from a machine-learned potential, ±3 kJ/mol)

CC(=O)Nc1coc(S(=O)(=O)COC(F)(F)F)n1:

{"bond": "C-F", "radicals_formed": "CC(=O)Nc1coc(S(=O)(=O)CO[C](F)F)n1 + [F]", "enthalpy_of_homolysis_kj_per_mol": 532.1}
{"bond": "C-H", "radicals_formed": "CC(=O)Nc1[c]oc(S(=O)(=O)COC(F)(F)F)n1 + [H]", "enthalpy_of_homolysis_kj_per_mol": 517.6}
{"bond": "C-N", "radicals_formed": "CC([NH])=O + O=S(=O)(COC(F)(F)F)c1n[c]co1", "enthalpy_of_homolysis_kj_per_mol": 501.9}
{"bond": "C-O", "radicals_formed": "CC(=O)Nc1coc(S(=O)(=O)C[O])n1 + F[C](F)F", "enthalpy_of_homolysis_kj_per_mol": 425.8}
{"bond": "N-H", "radicals_formed": "CC(=O)[N]c1coc(S(=O)(=O)COC(F)(F)F)n1 + [H]", "enthalpy_of_homolysis_kj_per_mol": 418.1}
{"bond": "C-H", "radicals_formed": "CC(=O)Nc1coc(S(=O)(=O)[CH]OC(F)(F)F)n1 + [H]", "enthalpy_of_homolysis_kj_per_mol": 414.2}
{"bond": "C-H", "radicals_formed": "[CH2]C(=O)Nc1coc(S(=O)(=O)COC(F)(F)F)n1 + [H]", "enthalpy_of_homolysis_kj_per_mol": 411.9}
{"bond": "C-O", "radicals_formed": "[CH2]S(=O)(=O)c1nc(NC(C)=O)co1 + [O]C(F)(F)F", "enthalpy_of_homolysis_kj_per_mol": 392.8}
{"bond": "C-C", "radicals_formed": "[CH3] + O=[C]Nc1coc(S(=O)(=O)COC(F)(F)F)n1", "enthalpy_of_homolysis_kj_per_mol": 381.7}
{"bond": "C-N", "radicals_formed": "C[C]=O + [NH]c1coc(S(=O)(=O)COC(F)(F)F)n1", "enthalpy_of_homolysis_kj_per_mol": 356.0}
{"bond": "C-S", "radicals_formed": "CC(=O)Nc1co[c]n1 + O=[S](=O)COC(F)(F)F", "enthalpy_of_homolysis_kj_per_mol": 334.3}
{"bond": "C-S", "radicals_formed": "CC(=O)Nc1coc([S](=O)=O)n1 + [CH2]OC(F)(F)F", "enthalpy_of_homolysis_kj_per_mol": 284.6}

CC(=O)Nc1conn1:

{"bond": "C-N", "radicals_formed": "CC([NH])=O + [c]1conn1", "enthalpy_of_homolysis_kj_per_mol": 500.9}
{"bond": "C-H", "radicals_formed": "[CH2]C(=O)Nc1conn1 + [H]", "enthalpy_of_homolysis_kj_per_mol": 410.2}
{"bond": "C-C", "radicals_formed": "[CH3] + O=[C]Nc1conn1", "enthalpy_of_homolysis_kj_per_mol": 381.5}
{"bond": "C-N", "radicals_formed": "C[C]=O + [NH]c1conn1", "enthalpy_of_homolysis_kj_per_mol": 348.1}

CC(=O)Nc1csc(CC(=O)C2CNc3cnncc3C2)c1:

{"bond": "C-H", "radicals_formed": "CC(=O)Nc1[c]sc(CC(=O)C2CNc3cnncc3C2)c1 + [H]", "enthalpy_of_homolysis_kj_per_mol": 494.5}
{"bond": "C-N", "radicals_formed": "CC([NH])=O + O=C(Cc1c[c]cs1)C1CNc2cnncc2C1", "enthalpy_of_homolysis_kj_per_mol": 490.4}
{"bond": "C-H", "radicals_formed": "CC(=O)Nc1[c]c(CC(=O)C2CNc3cnncc3C2)sc1 + [H]", "enthalpy_of_homolysis_kj_per_mol": 487.5}
{"bond": "C-H", "radicals_formed": "CC(=O)Nc1csc(CC(=O)C2CNc3cnn[c]c3C2)c1 + [H]", "enthalpy_of_homolysis_kj_per_mol": 453.9}
{"bond": "C-H", "radicals_formed": "CC(=O)Nc1csc(CC(=O)C2CNc3[c]nncc3C2)c1 + [H]", "enthalpy_of_homolysis_kj_per_mol": 452.6}
{"bond": "C-C", "radicals_formed": "CC(=O)Nc1c[c]sc1 + [CH2]C(=O)C1CNc2cnncc2C1", "enthalpy_of_homolysis_kj_per_mol": 449.2}
{"bond": "C-H", "radicals_formed": "[CH2]C(=O)Nc1csc(CC(=O)C2CNc3cnncc3C2)c1 + [H]", "enthalpy_of_homolysis_kj_per_mol": 438.9}
{"bond": "N-H", "radicals_formed": "CC(=O)[N]c1csc(CC(=O)C2CNc3cnncc3C2)c1 + [H]", "enthalpy_of_homolysis_kj_per_mol": 415.2}
{"bond": "N-H", "radicals_formed": "CC(=O)Nc1csc(CC(=O)C2C[N]c3cnncc3C2)c1 + [H]", "enthalpy_of_homolysis_kj_per_mol": 388.8}
{"bond": "C-H", "radicals_formed": "CC(=O)Nc1csc(CC(=O)[C]2CNc3cnncc3C2)c1 + [H]", "enthalpy_of_homolysis_kj_per_mol": 382.5}
{"bond": "C-C", "radicals_formed": "[CH3] + O=[C]Nc1csc(CC(=O)C2CNc3cnncc3C2)c1", "enthalpy_of_homolysis_kj_per_mol": 380.8}
{"bond": "C-C", "radicals_formed": "CC(=O)Nc1csc(C[C]=O)c1 + [CH]1CNc2cnncc2C1", "enthalpy_of_homolysis_kj_per_mol": 375.7}
{"bond": "C-H", "radicals_formed": "CC(=O)Nc1csc(CC(=O)C2[CH]Nc3cnncc3C2)c1 + [H]", "enthalpy_of_homolysis_kj_per_mol": 369.6}
{"bond": "C-H", "radicals_formed": "CC(=O)Nc1csc(CC(=O)C2[CH]c3cnncc3NC2)c1 + [H]", "enthalpy_of_homolysis_kj_per_mol": 369.6}
{"bond": "C-N", "radicals_formed": "C[C]=O + [NH]c1csc(CC(=O)C2CNc3cnncc3C2)c1", "enthalpy_of_homolysis_kj_per_mol": 364.2}
{"bond": "C-H", "radicals_formed": "CC(=O)Nc1csc([CH]C(=O)C2CNc3cnncc3C2)c1 + [H]", "enthalpy_of_homolysis_kj_per_mol": 349.8}
{"bond": "C-C", "radicals_formed": "[CH2]c1cc(NC(C)=O)cs1 + O=[C]C1CNc2cnncc2C1", "enthalpy_of_homolysis_kj_per_mol": 313.4}

CC(=O)Nc1n[nH]cc1OC(F)(F)F:

{"bond": "C-F", "radicals_formed": "CC(=O)Nc1n[nH]cc1O[C](F)F + [F]", "enthalpy_of_homolysis_kj_per_mol": 537.0}
{"bond": "C-H", "radicals_formed": "CC(=O)Nc1n[nH][c]c1OC(F)(F)F + [H]", "enthalpy_of_homolysis_kj_per_mol": 507.4}
{"bond": "C-N", "radicals_formed": "CC([NH])=O + FC(F)(F)Oc1[c]n[nH]c1", "enthalpy_of_homolysis_kj_per_mol": 480.4}
{"bond": "C-O", "radicals_formed": "CC(=O)Nc1[c]c[nH]n1 + [O]C(F)(F)F", "enthalpy_of_homolysis_kj_per_mol": 467.2}
{"bond": "C-H", "radicals_formed": "[CH2]C(=O)Nc1n[nH]cc1OC(F)(F)F + [H]", "enthalpy_of_homolysis_kj_per_mol": 413.6}
{"bond": "N-H", "radicals_formed": "CC(=O)[N]c1n[nH]cc1OC(F)(F)F + [H]", "enthalpy_of_homolysis_kj_per_mol": 409.4}
{"bond": "N-H", "radicals_formed": "CC(=O)NC1=N[N]C=C1OC(F)(F)F + [H]", "enthalpy_of_homolysis_kj_per_mol": 404.5}
{"bond": "C-C", "radicals_formed": "[CH3] + O=[C]Nc1n[nH]cc1OC(F)(F)F", "enthalpy_of_homolysis_kj_per_mol": 372.0}
{"bond": "C-N", "radicals_formed": "C[C]=O + [NH]c1n[nH]cc1OC(F)(F)F", "enthalpy_of_homolysis_kj_per_mol": 346.3}
{"bond": "C-O", "radicals_formed": "CC(=O)Nc1n[nH]cc1[O] + F[C](F)F", "enthalpy_of_homolysis_kj_per_mol": 303.4}

CC(=O)Nc1nc(C(=O)O)cnc1B(O)O:

{"bond": "B-O", "radicals_formed": "CC(=O)Nc1nc(C(=O)O)cnc1[B]O + [OH]", "enthalpy_of_homolysis_kj_per_mol": 651.2}
{"bond": "O-H", "radicals_formed": "CC(=O)Nc1nc(C(=O)O)cnc1B([O])O + [H]", "enthalpy_of_homolysis_kj_per_mol": 512.0}
{"bond": "C-B", "radicals_formed": "CC(=O)Nc1[c]ncc(C(=O)O)n1 + O[B]O", "enthalpy_of_homolysis_kj_per_mol": 488.1}
{"bond": "O-H", "radicals_formed": "CC(=O)Nc1nc(C([O])=O)cnc1B(O)O + [H]", "enthalpy_of_homolysis_kj_per_mol": 481.8}
{"bond": "C-O", "radicals_formed": "CC(=O)Nc1nc([C]=O)cnc1B(O)O + [OH]", "enthalpy_of_homolysis_kj_per_mol": 479.5}
{"bond": "C-H", "radicals_formed": "CC(=O)Nc1nc(C(=O)O)[c]nc1B(O)O + [H]", "enthalpy_of_homolysis_kj_per_mol": 466.3}
{"bond": "C-N", "radicals_formed": "CC([NH])=O + O=C(O)c1cnc(B(O)O)[c]n1", "enthalpy_of_homolysis_kj_per_mol": 465.8}
{"bond": "N-H", "radicals_formed": "CC(=O)[N]c1nc(C(=O)O)cnc1B(O)O + [H]", "enthalpy_of_homolysis_kj_per_mol": 440.5}
{"bond": "C-C", "radicals_formed": "CC(=O)Nc1n[c]cnc1B(O)O + O=[C]O", "enthalpy_of_homolysis_kj_per_mol": 427.2}
{"bond": "C-H", "radicals_formed": "[CH2]C(=O)Nc1nc(C(=O)O)cnc1B(O)O + [H]", "enthalpy_of_homolysis_kj_per_mol": 409.8}
{"bond": "C-N", "radicals_formed": "C[C]=O + [NH]c1nc(C(=O)O)cnc1B(O)O", "enthalpy_of_homolysis_kj_per_mol": 369.2}
{"bond": "C-C", "radicals_formed": "[CH3] + O=[C]Nc1nc(C(=O)O)cnc1B(O)O", "enthalpy_of_homolysis_kj_per_mol": 368.0}

CC(=O)Nc1nc2ccnc(CN)c2[nH]1:

{"bond": "C-N", "radicals_formed": "CC([NH])=O + NCc1nccc2n[c][nH]c12", "enthalpy_of_homolysis_kj_per_mol": 504.5}
{"bond": "C-H", "radicals_formed": "CC(=O)Nc1nc2[c]cnc(CN)c2[nH]1 + [H]", "enthalpy_of_homolysis_kj_per_mol": 481.0}
{"bond": "C-H", "radicals_formed": "CC(=O)Nc1nc2c[c]nc(CN)c2[nH]1 + [H]", "enthalpy_of_homolysis_kj_per_mol": 452.0}
{"bond": "N-H", "radicals_formed": "CC(=O)Nc1nc2ccnc(C[NH])c2[nH]1 + [H]", "enthalpy_of_homolysis_kj_per_mol": 426.4}
{"bond": "N-H", "radicals_formed": "CC(=O)[N]c1nc2ccnc(CN)c2[nH]1 + [H]", "enthalpy_of_homolysis_kj_per_mol": 417.0}
{"bond": "N-H", "radicals_formed": "CC(=O)NC1=Nc2ccnc(CN)c2[N]1 + [H]", "enthalpy_of_homolysis_kj_per_mol": 415.3}
{"bond": "C-H", "radicals_formed": "[CH2]C(=O)Nc1nc2ccnc(CN)c2[nH]1 + [H]", "enthalpy_of_homolysis_kj_per_mol": 409.4}
{"bond": "C-C", "radicals_formed": "CC(=O)Nc1nc2ccn[c]c2[nH]1 + [CH2]N", "enthalpy_of_homolysis_kj_per_mol": 393.7}
{"bond": "C-C", "radicals_formed": "[CH3] + NCc1nccc2nc(N[C]=O)[nH]c12", "enthalpy_of_homolysis_kj_per_mol": 380.6}
{"bond": "C-N", "radicals_formed": "C[C]=O + [NH]c1nc2ccnc(CN)c2[nH]1", "enthalpy_of_homolysis_kj_per_mol": 356.0}
{"bond": "C-H", "radicals_formed": "CC(=O)Nc1nc2ccnc([CH]N)c2[nH]1 + [H]", "enthalpy_of_homolysis_kj_per_mol": 330.5}
{"bond": "C-N", "radicals_formed": "[CH2]c1nccc2nc(NC(C)=O)[nH]c12 + [NH2]", "enthalpy_of_homolysis_kj_per_mol": 320.0}